Calculated proton affinities (isolated molecules, 298.15 K, from a machine-learned potential, ±0.4 kcal/mol)

**C=CCN=C=S**

ion formed: atom; proton affinity (kcal/mol)
- C=CC[NH+]=C=S: N; 193.9
- C=CCN=C=[SH+]: S; 191.2

**CC#CCN=C=S**

- CC#CC[NH+]=C=S: N; 195.6
- CC#CCN=C=[SH+]: S; 190.6